**Bond lengths and angles (computed, isolated molecules, atoms numbered as in the SMILES, hydrogens last)**

**CP(C)[C@@H]1C[C@@H]2CCS[C@H]2[C@@H](CCc2nccc3ccccc23)C1**

| bond | length (Å) |
| --- | --- |
| C1-P2 | 1.838 |
| P2-C3 | 1.839 |
| P2-C4 | 1.856 |
| C4-C5 | 1.536 |
| C5-C6 | 1.522 |
| C6-C7 | 1.520 |
| C7-C8 | 1.529 |
| C8-S9 | 1.833 |
| S9-C10 | 1.824 |
| C10-C11 | 1.529 |
| C11-C12 | 1.529 |
| C12-C13 | 1.536 |
| C13-C14 | 1.505 |
| C14:N15 | 1.318 |
| N15:C16 | 1.360 |
| C16:C17 | 1.366 |
| C17:C18 | 1.414 |
| C18:C19 | 1.416 |
| C19:C20 | 1.371 |
| C20:C21 | 1.412 |
| C21:C22 | 1.372 |
| C22:C23 | 1.417 |
| C11-C24 | 1.539 |
| C24-C4 | 1.530 |
| C10-C6 | 1.524 |
| C23:C14 | 1.431 |
| C23:C18 | 1.415 |
| C1-H25 | 1.090 |
| C1-H26 | 1.090 |
| C1-H27 | 1.090 |
| C3-H28 | 1.090 |
| C3-H29 | 1.090 |
| C3-H30 | 1.090 |
| C4-H31 | 1.098 |
| C5-H32 | 1.096 |
| C5-H33 | 1.092 |
| C6-H34 | 1.095 |
| C7-H35 | 1.091 |
| C7-H36 | 1.093 |
| C8-H37 | 1.089 |
| C8-H38 | 1.087 |
| C10-H39 | 1.095 |
| C11-H40 | 1.095 |
| C12-H41 | 1.091 |
| C12-H42 | 1.091 |
| C13-H43 | 1.092 |
| C13-H44 | 1.089 |
| C16-H45 | 1.082 |
| C17-H46 | 1.081 |
| C19-H47 | 1.082 |
| C20-H48 | 1.081 |
| C21-H49 | 1.081 |
| C22-H50 | 1.080 |
| C24-H51 | 1.094 |
| C24-H52 | 1.089 |

| angle | value (degrees) |
| --- | --- |
| C1-P2-C3 | 99.3 |
| C1-P2-C4 | 100.6 |
| C3-P2-C4 | 102.1 |
| P2-C4-C5 | 110.1 |
| P2-C4-C24 | 116.2 |
| C5-C4-C24 | 110.7 |
| C4-C5-C6 | 110.2 |
| C5-C6-C7 | 117.1 |
| C5-C6-C10 | 110.1 |
| C7-C6-C10 | 104.9 |
| C6-C7-C8 | 106.0 |
| C7-C8-S9 | 106.6 |
| C8-S9-C10 | 93.3 |
| S9-C10-C11 | 116.7 |

**O=C(OCCN(CO)c1nccnn1)c1cc[nH]c1**

| bond | length (Å) |
| --- | --- |
| O1=C2 | 1.207 |
| C2-O3 | 1.356 |
| O3-C4 | 1.433 |
| C4-C5 | 1.519 |
| C5-N6 | 1.449 |
| N6-C7 | 1.453 |
| C7-O8 | 1.399 |
| N6-C9 | 1.353 |
| C9:N10 | 1.348 |
| N10:C11 | 1.318 |
| C11:C12 | 1.394 |
| C12:N13 | 1.327 |
| N13:N14 | 1.322 |
| C2-C15 | 1.460 |
| C15:C16 | 1.424 |
| C16:C17 | 1.368 |
| C17:N18 | 1.375 |
| N18:C19 | 1.359 |
| N14:C9 | 1.351 |
| C19:C15 | 1.379 |
| C4-H20 | 1.088 |
| C4-H21 | 1.086 |
| C5-H22 | 1.089 |
| C5-H23 | 1.089 |
| C7-H24 | 1.086 |
| C7-H25 | 1.092 |
| O8-H26 | 0.965 |
| C11-H27 | 1.083 |
| C12-H28 | 1.079 |
| C16-H29 | 1.075 |
| C17-H30 | 1.075 |
| N18-H31 | 1.002 |
| C19-H32 | 1.074 |

| angle | value (degrees) |
| --- | --- |
| O1-C2-O3 | 123.9 |
| O1-C2-C15 | 124.7 |
| O3-C2-C15 | 111.5 |
| C2-O3-C4 | 116.1 |
| O3-C4-C5 | 109.5 |
| C4-C5-N6 | 112.6 |
| C5-N6-C7 | 120.9 |
| C5-N6-C9 | 120.4 |
| C7-N6-C9 | 118.1 |
| N6-C7-O8 | 113.3 |
| N6-C9-N10 | 118.3 |
| N6-C9-N14 | 116.0 |
| N10-C9-N14 | 125.7 |
| C9-N10-C11 | 114.3 |